Computed geometry (gas phase, Å, at the energy minimum)

31
C13H14N2OS
H -1.1894 -0.5610 0.6323
C 1.2327 -2.9041 0.4527
C 0.6685 2.4996 0.0652
C 1.2879 -0.7862 1.8342
S -0.8786 1.8562 -2.1992
C 0.8764 0.6523 1.5833
H 2.6720 -0.2283 -0.1853
C 0.5747 -3.7405 -0.4406
H 1.3258 3.0212 -0.6292
H 1.0454 -4.6564 -0.7747
C -1.8861 2.2263 0.1156
C -0.6838 2.2626 -0.5378
H 1.3884 0.1194 -1.3488
C -0.6536 -1.4603 0.3561
H 0.5533 3.1034 0.9609
H 2.2192 -3.1663 0.8120
N -0.6357 -3.4861 -0.9437
C -1.2246 -2.3582 -0.5377
H -3.9937 1.7954 -0.4125
H 0.9756 -1.0065 2.8533
H -1.9723 2.4282 1.1722
H -3.1701 1.3634 -2.8692
H 2.7114 1.2747 -1.0983
C -2.9672 1.8708 -0.7360
C 0.6127 -1.7303 0.8691
C -2.5662 1.6375 -2.0211
C 2.0554 0.5596 -0.6041
N 1.3239 1.2492 0.4415
H 2.3693 -0.9116 1.7817
O 0.1327 1.2324 2.3609
H -2.2040 -2.1564 -0.9526

Structure: CN(Cc1cccs1)C(=O)Cc1ccncc1

12
C4H5NO2
H 3.1714 -2.2172 -0.7460
N -0.0467 0.8359 -1.1989
H -1.1366 1.5129 1.2330
H -1.6652 -0.6229 0.5405
C -0.6748 -0.3205 0.8922
O -1.2235 1.5245 -0.8668
C 1.3610 -0.8686 -0.5308
C 0.1980 -0.0695 -0.3189
H -0.2498 -1.1321 1.4741
O -0.7476 0.7995 1.7454
H -1.3063 2.1506 -1.5892
C 2.3201 -1.5927 -0.6347

Structure: C#C/C(CO)=N/O

12
C4H5NO2
N -0.3130 -0.0322 1.2997
H 1.1182 -1.4876 1.4426
C -1.1038 1.5336 -1.7775
O 1.6035 -1.7187 0.6434
O -1.3206 0.8605 1.6290
H -1.5410 2.1496 -2.5239
H 1.8716 -0.3437 -0.8552
H 0.6638 -1.5845 -1.1782
H -1.4249 0.7199 2.5731
C -0.6234 0.8456 -0.9113
C 1.0779 -0.9403 -0.3981
C -0.0083 -0.0023 0.0565

Structure: C#C/C(CO)=N\O